**Reaction enthalpies from bond strengths, computed (isolated molecules, 298.15 K, bond dissociation enthalpies in kJ/mol, ±2 kJ/mol)**

CP(C)C1COO1 + ClCl -> CP(C)C1OOC1Cl + Cl: ΔH -136.5 kJ/mol
  broken: C-H in CP(C)C1COO1 395.1, Cl-Cl in ClCl 242.0
  formed: C-Cl in CP(C)C1OOC1Cl 342.5, H-Cl in Cl 431.1